# Calculated reaction enthalpies from bond strengths (gas phase, 298.15 K, bond dissociation enthalpies in kJ/mol, ±3 kJ/mol)

BrC1CCCC(c2ccccc2)C1 + chloromethane (CCl) -> methane (C) + Clc1ccc(C2CCCC(Br)C2)cc1
Broken: H-C in BrC1CCCC(c2ccccc2)C1 472.6, C-Cl in chloromethane (CCl) 349.7
Formed: H-C in methane (C) 438.0, C-Cl in Clc1ccc(C2CCCC(Br)C2)cc1 406.6
ΔH = 822.3 - 844.6 = -22.3 kJ/mol